Enthalpies of isomers (calculated, gas phase, 298.15 K)

C11H14N6O (±1.2 kJ/mol):

isomer: relative enthalpy (kJ/mol)
NNc1[nH]nnc1/C(CCc1ccccc1)=N\O: 7
NNc1[nH]nnc1/C(CCc1ccccc1)=N/O: 0

C5H10BrN (±0.7 kJ/mol):

CCC/C=N\CBr: 10
CCC/C=N/CBr: 0

C11H12FN (±1 kJ/mol):

C=CC[N@]1C[C@@H]1c1ccc(F)cc1: 15
C=CC[N@]1C[C@H]1c1ccc(F)cc1: 0

C6H11NO2 (±1.7 kJ/mol):

CN(C)[C@H]1CCC(=O)O1: 61
CN1C[C@H](CO)CC1=O: 37
CCN1C[C@H](O)CC1=O: 28
C[C@H]1C[C@@H](CN)OC1=O: 21
C[C@H]1C[C@@H](CN)C(=O)O1: 17
CC[C@H]1C[C@@H](N)OC1=O: 0

C14H15Cl (±1 kJ/mol):

C=C[C@H]1CCC=C[C@H]1c1ccc(Cl)cc1: 3
C=C[C@H]1CCC=C[C@@H]1c1ccc(Cl)cc1: 0

C6H9FN2O2 (±0.9 kJ/mol):

CC(=O)N[C@H]1C(=O)N[C@H]1CF: 3
CC(=O)N[C@H]1C(=O)N[C@@H]1CF: 0

C19H30ClN (±1.3 kJ/mol):

C=C[C@H]1CCC[C@H]2CCCC[C@H](/C=N\[C@@H]3CCC[C@H]3Cl)[C@H]21: 16
C=C[C@H]1CCC[C@H]2CCCC[C@H](/C=N/[C@@H]3CCC[C@@H]3Cl)[C@@H]21: 6
C=C[C@H]1CCC[C@H]2CCCC[C@H](/C=N/[C@@H]3CCC[C@H]3Cl)[C@H]21: 1
C=C[C@H]1CCC[C@H]2CCCC[C@@H](/C=N/[C@@H]3CCC[C@@H]3Cl)[C@@H]21: 0

C4H8 (±0.6 kJ/mol):

C/C=C\C: 5
C/C=C/C: 0